Geometry and vibrations (calculated, gas phase, Å, at the energy minimum)

C=CCCN(C=O)CCF, C7H12FNO

22
C7H12FNO
C 0.270 -0.387 -2.930
C -0.468 0.542 -2.326
C -1.393 0.273 -1.183
C -0.888 0.892 0.123
N 0.349 0.297 0.590
C 1.544 0.908 0.423
O 2.609 0.448 0.791
C 0.329 -1.006 1.224
C 0.326 -0.905 2.729
F -0.854 -0.296 3.148
H 0.943 -0.139 -3.737
H 0.215 -1.426 -2.630
H -0.384 1.576 -2.647
H -2.382 0.690 -1.390
H -1.519 -0.804 -1.055
H -0.708 1.958 -0.022
H -1.638 0.793 0.906
H 1.459 1.881 -0.082
H 1.218 -1.557 0.916
H -0.556 -1.546 0.891
H 1.158 -0.296 3.076
H 0.369 -1.893 3.185

Vibrational wavenumbers, cm⁻¹: 31, 48, 52, 82, 116, 156, 221, 274, 323, 357, 386, 432, 436, 543, 647, 657, 816, 850, 894, 928, 943, 993, 1003, 1018, 1024, 1035, 1084, 1119, 1140, 1227, 1244, 1267, 1282, 1322, 1336, 1355, 1394, 1408, 1420, 1433, 1456, 1460, 1478, 1491, 1503, 1517, 1696, 1740, 2995, 3037, 3054, 3062, 3071, 3085, 3108, 3119, 3139, 3139, 3147, 3238
Zero-point energy: 117.0 kcal/mol
Entropy at 298.15 K (vibrations below 60 cm^-1 counted as 60): 441.9 J/(mol K)
Rotational constants (GHz): 1.874, 0.834, 0.677

C=CCCN(C=O)CF, C6H10FNO

19
C6H10FNO
C -0.406 1.290 -2.082
C -0.514 0.004 -1.758
C -1.297 -0.494 -0.584
C -0.419 -1.203 0.448
N 0.627 -0.351 0.997
C 1.890 -0.403 0.470
O 2.246 -1.170 -0.393
C 0.310 0.626 1.962
F -0.279 1.755 1.394
H -0.896 2.057 -1.496
H 0.175 1.608 -2.936
H 0.009 -0.743 -2.346
H -2.049 -1.215 -0.915
H -1.822 0.338 -0.115
H -1.030 -1.560 1.278
H 0.082 -2.056 -0.005
H 2.567 0.324 0.941
H 1.215 0.958 2.465
H -0.411 0.233 2.677

Vibrational wavenumbers, cm⁻¹: 53, 70, 97, 107, 148, 249, 292, 312, 399, 423, 448, 525, 646, 721, 815, 858, 941, 967, 997, 1001, 1018, 1028, 1049, 1068, 1141, 1239, 1264, 1283, 1326, 1340, 1372, 1402, 1430, 1436, 1460, 1461, 1485, 1491, 1521, 1697, 1770, 2994, 3034, 3058, 3078, 3093, 3129, 3141, 3144, 3159, 3238
Zero-point energy: 99.2 kcal/mol
Entropy at 298.15 K (vibrations below 60 cm^-1 counted as 60): 408.8 J/(mol K)
Rotational constants (GHz): 1.695, 1.493, 1.121

C=CCN(C)C=O, C5H9NO

16
C5H9NO
C -2.323 0.899 0.274
C -1.259 0.308 0.814
C -0.500 -0.804 0.157
N 0.872 -0.420 -0.130
C 1.112 0.472 -1.239
C 1.865 -0.802 0.709
O 1.717 -1.487 1.702
H -2.706 0.589 -0.690
H -2.846 1.696 0.783
H -0.885 0.628 1.780
H -0.450 -1.671 0.813
H -0.984 -1.092 -0.778
H 2.172 0.711 -1.286
H 0.817 0.003 -2.179
H 0.548 1.398 -1.122
H 2.849 -0.427 0.391

Vibrational wavenumbers, cm⁻¹: 37, 85, 139, 188, 277, 286, 377, 410, 453, 649, 666, 893, 926, 946, 986, 1025, 1026, 1096, 1146, 1164, 1243, 1313, 1322, 1374, 1416, 1456, 1459, 1476, 1480, 1490, 1543, 1694, 1747, 2984, 3029, 3047, 3091, 3118, 3134, 3142, 3164, 3236
Zero-point energy: 85.4 kcal/mol
Entropy at 298.15 K (vibrations below 60 cm^-1 counted as 60): 369.6 J/(mol K)
Rotational constants (GHz): 4.352, 1.799, 1.396

C=CCN(C=O)CC, C6H11NO

19
C6H11NO
C 0.661 2.452 -0.059
C 0.018 1.915 0.975
C -0.701 0.594 0.943
N -0.477 -0.173 -0.259
C -1.410 -0.236 -1.236
O -1.293 -0.869 -2.268
C 0.766 -0.913 -0.409
C 0.653 -2.332 0.123
H 0.713 1.944 -1.012
H 1.145 3.413 0.025
H -0.022 2.443 1.921
H -0.404 -0.005 1.808
H -1.774 0.765 1.048
H -2.307 0.358 -1.003
H 1.546 -0.358 0.112
H 1.008 -0.930 -1.470
H -0.107 -2.877 -0.433
H 1.602 -2.855 0.016
H 0.381 -2.336 1.179

Vibrational wavenumbers, cm⁻¹: 55, 59, 101, 156, 227, 244, 293, 324, 388, 465, 554, 566, 712, 796, 832, 921, 948, 986, 1012, 1022, 1026, 1071, 1115, 1141, 1241, 1269, 1318, 1346, 1390, 1406, 1418, 1428, 1448, 1474, 1482, 1498, 1501, 1512, 1696, 1747, 2977, 3026, 3042, 3064, 3067, 3110, 3124, 3138, 3150, 3161, 3246
Zero-point energy: 103.3 kcal/mol
Entropy at 298.15 K (vibrations below 60 cm^-1 counted as 60): 395.8 J/(mol K)
Rotational constants (GHz): 2.741, 1.497, 1.198

C=CCN(C=O)CC(F)F, C6H9F2NO

19
C6H9F2NO
C 1.607 1.349 1.945
C 1.675 0.329 1.092
C 1.141 0.392 -0.306
N 0.107 -0.604 -0.543
C 0.265 -1.606 -1.443
O -0.591 -2.426 -1.711
C -1.153 -0.508 0.161
C -2.200 0.183 -0.679
F -1.802 1.459 -0.950
F -3.352 0.265 0.031
H 1.151 2.287 1.656
H 2.007 1.277 2.946
H 2.125 -0.609 1.395
H 0.746 1.387 -0.513
H 1.939 0.196 -1.024
H 1.259 -1.604 -1.913
H -1.512 -1.507 0.399
H -1.011 0.060 1.079
H -2.400 -0.319 -1.623

Vibrational wavenumbers, cm⁻¹: 43, 57, 67, 99, 117, 205, 282, 314, 326, 390, 416, 454, 510, 572, 604, 745, 887, 928, 943, 958, 975, 1020, 1028, 1091, 1118, 1151, 1158, 1225, 1260, 1318, 1328, 1356, 1374, 1408, 1422, 1450, 1460, 1463, 1478, 1497, 1695, 1745, 2996, 3048, 3079, 3097, 3126, 3144, 3146, 3160, 3241
Zero-point energy: 94.3 kcal/mol
Entropy at 298.15 K (vibrations below 60 cm^-1 counted as 60): 430.4 J/(mol K)
Rotational constants (GHz): 1.457, 0.990, 0.686